Bonds broken and formed, calculated (isolated molecules, 298.15 K, bond dissociation enthalpies in kJ/mol, ±2 kJ/mol)

Cc1ncc(C=NO)cn1 + Cl -> ON=CCl + Cc1ncccn1; broken C-C in Cc1ncc(C=NO)cn1 473.4, Cl-H in Cl 431.1; formed C-Cl in ON=CCl 375.8, C-H in Cc1ncccn1 479.4; ΔH 904.5 - 855.2 = 49.3 kJ/mol